# Conformers (computed, gas phase, atoms numbered as in the SMILES, hydrogens last, machine-learned potential, ±0.004 eV)

## CS(=O)(=O)COC(=O)[C@H](O)S

| conformer | shape | ΔE (eV) |
| --- | --- | --- |
| 1 | C1-S2-C5-O6 59°; S2-C5-O6-C7 90°; C5-O6-C7-O8 14°; O6-C7-C9-O10 -160°; C7-C9-O10-H18 -31°; hydrogen bond O10-H···O8 2.20 Å | 0.000 |
| 2 | C1-S2-C5-O6 -111°; S2-C5-O6-C7 72°; C5-O6-C7-O8 5°; O6-C7-C9-O10 -158°; C7-C9-O10-H18 -46° | 0.067 |
| 3 | C1-S2-C5-O6 69°; S2-C5-O6-C7 -98°; C5-O6-C7-O8 5°; O6-C7-C9-O10 -148°; C7-C9-O10-H18 -38° | 0.071 |
| 4 | C1-S2-C5-O6 -60°; S2-C5-O6-C7 175°; C5-O6-C7-O8 4°; O6-C7-C9-O10 -154°; C7-C9-O10-H18 -30°; hydrogen bond O10-H···O8 2.21 Å | 0.094 |
| 5 | C1-S2-C5-O6 -64°; S2-C5-O6-C7 98°; C5-O6-C7-O8 2°; O6-C7-C9-O10 -168°; C7-C9-O10-H18 -29°; hydrogen bond O10-H···O8 2.18 Å | 0.098 |

## CS[C@H](O)C(=O)OCC#N

| conformer | shape | ΔE (eV) |
| --- | --- | --- |
| 1 | C1-S2-C3-O4 62°; S2-C3-O4-H15 -98°; S2-C3-C5-O6 102°; C3-C5-O7-C8 172°; C5-O7-C8-C9 -73°; hydrogen bond O4-H···O6 2.14 Å | 0.000 |
| 2 | C1-S2-C3-O4 54°; S2-C3-O4-H15 -96°; S2-C3-C5-O6 98°; C3-C5-O7-C8 176°; C5-O7-C8-C9 -180°; hydrogen bond O4-H···O6 2.18 Å | 0.038 |
| 3 | C1-S2-C3-O4 -59°; S2-C3-O4-H15 -86°; S2-C3-C5-O6 104°; C3-C5-O7-C8 178°; C5-O7-C8-C9 80° | 0.049 |
| 4 | C1-S2-C3-O4 -62°; S2-C3-O4-H15 -80°; S2-C3-C5-O6 99°; C3-C5-O7-C8 177°; C5-O7-C8-C9 -180° | 0.055 |
| 5 | C1-S2-C3-O4 -62°; S2-C3-O4-H15 -81°; S2-C3-C5-O6 102°; C3-C5-O7-C8 177°; C5-O7-C8-C9 -76° | 0.057 |

## CS[C@H](O)C(=O)OCC(C)C

| conformer | shape | ΔE (eV) |
| --- | --- | --- |
| 1 | C1-S2-C3-O4 59°; S2-C3-O4-H16 -104°; S2-C3-C5-O6 104°; C3-C5-O7-C8 173°; C5-O7-C8-C9 -80°; hydrogen bond O4-H···O6 2.07 Å | 0.000 |
| 2 | C1-S2-C3-O4 56°; S2-C3-O4-H16 -102°; S2-C3-C5-O6 101°; C3-C5-O7-C8 176°; C5-O7-C8-C9 -180°; hydrogen bond O4-H···O6 2.09 Å | 0.033 |
| 3 | C1-S2-C3-O4 -56°; S2-C3-O4-H16 -94°; S2-C3-C5-O6 109°; C3-C5-O7-C8 176°; C5-O7-C8-C9 -168°; hydrogen bond O4-H···O6 2.12 Å | 0.047 |
| 4 | C1-S2-C3-O4 -59°; S2-C3-O4-H16 -92°; S2-C3-C5-O6 106°; C3-C5-O7-C8 178°; C5-O7-C8-C9 -179°; hydrogen bond O4-H···O6 2.13 Å | 0.057 |
| 5 | C1-S2-C3-O4 -59°; S2-C3-O4-H16 -92°; S2-C3-C5-O6 107°; C3-C5-O7-C8 177°; C5-O7-C8-C9 -175°; hydrogen bond O4-H···O6 2.13 Å | 0.059 |

## CS[C@H](O)C(=O)OCC(F)(F)F

| conformer | shape | ΔE (eV) |
| --- | --- | --- |
| 1 | C1-S2-C3-O4 59°; S2-C3-O4-H17 -99°; S2-C3-C5-O6 102°; C3-C5-O7-C8 173°; C5-O7-C8-C9 -99°; hydrogen bond O4-H···O6 2.13 Å | 0.000 |
| 2 | C1-S2-C3-O4 56°; S2-C3-O4-H17 -97°; S2-C3-C5-O6 99°; C3-C5-O7-C8 176°; C5-O7-C8-C9 -177°; hydrogen bond O4-H···O6 2.15 Å | 0.021 |
| 3 | C1-S2-C3-O4 -62°; S2-C3-O4-H17 -83°; S2-C3-C5-O6 102°; C3-C5-O7-C8 178°; C5-O7-C8-C9 -177° | 0.041 |
| 4 | C1-S2-C3-O4 -63°; S2-C3-O4-H17 -82°; S2-C3-C5-O6 99°; C3-C5-O7-C8 178°; C5-O7-C8-C9 103° | 0.044 |